Computed enthalpies of isomers (isolated molecules, 298.15 K)

C10H10O5 (±0.2 kcal/mol):

isomer: ΔH relative to the lowest isomer listed (kcal/mol)
COC(=O)/C=C/C(=O)OCc1ccco1: 0.0
COC(=O)/C=C\C(=O)OCc1ccco1: 4.7

C12H11ClO3 (±0.7 kcal/mol):

O=C(CCC(=O)[C@@H]1CO1)c1ccc(Cl)cc1: 29.6
C#CCCOC(=O)OCc1ccc(Cl)cc1: 35.9
O=C[C@@H](/C=C/c1ccc(Cl)cc1)CC(=O)O: 3.3
CC(=O)CC(=O)/C=C(\O)c1ccc(Cl)cc1: 0.0
C=CO[C@@H](/C=C/c1ccc(Cl)cc1)C(=O)O: 24.0

C6H14ClNO2 (±0.5 kcal/mol):

CN(C)C[C@@H](O)[C@@H](O)CCl: 2.4
CN(C)[C@@H](O)[C@@H](O)CCCl: 0.0
CO[C@@](O)(CCCl)N(C)C: 5.0